# Effects of one substituent (computed, gas phase, 298.15 K, from a machine-learned potential, ±0.02 eV)

## Bond dissociation enthalpy

substituent	molecule	product	bond dissociation enthalpy (eV)
acetamido	CC(=O)NCNCCc1ccccc1	CC(=O)NCN[CH]Cc1ccccc1 + [H]	3.918
methyl	CCNCCc1ccccc1	CCN[CH]Cc1ccccc1 + [H]	3.943
H	CNCCc1ccccc1	CN[CH]Cc1ccccc1 + [H]	3.972
methoxy	COCNCCc1ccccc1	COCN[CH]Cc1ccccc1 + [H]	3.983
methylsulfonyl	CS(=O)(=O)CNCCc1ccccc1	CS(=O)(=O)CN[CH]Cc1ccccc1 + [H]	4.008

substituent	molecule	product	bond dissociation enthalpy (eV)
acetyl	COc1ccc(C(C)=O)[nH]1	COc1[c]cc(C(C)=O)[nH]1 + [H]	5.200
tert-butyl	COc1ccc(C(C)(C)C)[nH]1	COc1[c]cc(C(C)(C)C)[nH]1 + [H]	5.203
carbamoyl	COc1ccc(C(N)=O)[nH]1	COc1[c]cc(C(N)=O)[nH]1 + [H]	5.205
methyl	COc1ccc(C)[nH]1	COc1[c]cc(C)[nH]1 + [H]	5.206
benzyl	COc1ccc(Cc2ccccc2)[nH]1	COc1[c]cc(Cc2ccccc2)[nH]1 + [H]	5.206

## Deprotonation enthalpy

substituent	molecule	product	deprotonation enthalpy (eV)
cyano	N#CCNC(=O)NCC(N)=O	N#CC[N-]C(=O)NCC(N)=O	14.522
trifluoromethyl	NC(=O)CNC(=O)NCC(F)(F)F	NC(=O)CNC(=O)[N-]CC(F)(F)F	14.680
hydroxymethyl	NC(=O)CNC(=O)NCCO	NC(=O)CNC(=O)[N-]CCO	14.720
isopropyl	CC(C)CNC(=O)NCC(N)=O	CC(C)C[N-]C(=O)NCC(N)=O	15.125
ethyl	CCCNC(=O)NCC(N)=O	CCC[N-]C(=O)NCC(N)=O	15.144